Vibrations (calculated, isolated molecules, harmonic):

C=NOC(=O)Cc1ccc([N+](=O)[O-])cc1, C9H8N2O4

Vibrational wavenumbers, cm⁻¹: 21, 37, 56, 68, 106, 125, 145, 192, 246, 301, 331, 371, 417, 436, 487, 528, 544, 568, 617, 640, 692, 730, 758, 792, 834, 842, 854, 873, 898, 956, 986, 989, 1000, 1001, 1037, 1118, 1132, 1136, 1199, 1202, 1223, 1298, 1318, 1340, 1355, 1386, 1426, 1450, 1476, 1535, 1585, 1649, 1656, 1674, 1830, 3090, 3130, 3158, 3187, 3198, 3234, 3235, 3258
Zero-point energy: 4.523 eV
Entropy at 298.15 K (vibrations below 60 cm^-1 counted as 60): 487.6 J/(mol K)
Rotational constants (GHz): 1.244, 0.308, 0.275

C=NOC(=O)Cc1ccco1, C7H7NO3

Vibrational wavenumbers, cm⁻¹: 22, 51, 64, 65, 149, 194, 289, 323, 390, 494, 566, 610, 626, 692, 748, 778, 799, 822, 878, 891, 900, 924, 960, 971, 1000, 1031, 1105, 1164, 1179, 1197, 1242, 1250, 1297, 1339, 1424, 1426, 1456, 1551, 1650, 1673, 1846, 3072, 3122, 3125, 3253, 3258, 3270, 3294
Zero-point energy: 3.622 eV
Entropy at 298.15 K (vibrations below 60 cm^-1 counted as 60): 426.9 J/(mol K)
Rotational constants (GHz): 1.937, 0.738, 0.617